Computed geometry (gas phase, Å, at the energy minimum)

NC/C=C/c1cccc(C(=O)O)c1, C10H11NO2:

Rotational constants (GHz): 1.972, 0.323, 0.284

24
NC/C=C/c1cccc(C(=O)O)c1
H 2.2094 -0.2426 -1.5459
H 1.4769 1.5900 -0.6833
C 0.1763 2.5225 0.7294
C 0.3082 -0.8947 -0.8997
C -1.2489 0.1456 0.7007
C 1.8098 -2.2308 -2.3755
C -0.1061 0.2566 -0.0888
C 0.5973 1.4683 -0.0670
H -0.4004 -1.7166 -0.9301
H -1.8239 -0.7705 0.7076
O -3.2066 2.0809 3.0707
H 0.9868 -2.9519 -2.3218
H -4.0074 1.8390 3.5516
H 3.0181 -3.0964 -0.9752
C -2.8947 1.0048 2.3184
H 3.3795 -3.5427 -2.4967
H -1.2940 3.2153 2.1432
H 0.7331 3.4486 0.7309
H 1.9252 -1.9476 -3.4239
C -0.9605 2.3986 1.5219
N 3.0983 -2.7578 -1.9249
O -3.5588 -0.0010 2.3304
C 1.4557 -1.0211 -1.5739
C -1.6732 1.2033 1.5019

NC/C=C/c1cccc(Cc2ccccc2)c1, C16H17N:

Rotational constants (GHz): 0.693, 0.222, 0.185

34
NC/C=C/c1cccc(Cc2ccccc2)c1
H -1.5040 2.4178 -4.8140
H -1.8139 -3.3566 -0.1016
H -3.1718 -1.6905 -1.0082
H 2.8518 -0.8050 2.9989
C 1.5020 0.3530 1.8611
C -1.1399 0.5164 -3.8797
H -0.4499 0.1831 -4.6422
H -3.3122 -0.2907 0.0359
C 0.0016 -3.0077 0.9987
H 3.3738 1.3430 4.2487
C 0.8730 -2.0634 1.5136
C -2.9063 1.3591 -1.9143
H -0.9567 -1.2805 -2.7228
N 4.7960 1.0815 2.7693
H -0.7150 0.7343 0.4654
H 0.2087 -4.0600 1.1356
C -2.6365 -0.8102 -0.6468
H 1.2473 1.3646 1.5587
C 2.5534 0.1836 2.6698
H 5.3912 1.8110 3.1378
H -3.0788 3.1675 -3.0573
C -1.1381 -2.6117 0.2984
C -1.4301 -0.3099 -2.8026
H 1.7572 -2.3866 2.0444
C -1.4088 -1.2623 0.1062
H -3.5960 1.6903 -1.1483
C -0.5192 -0.3202 0.6250
H 4.8791 1.1112 1.7616
H 2.9883 2.2575 2.7925
C 3.4032 1.3115 3.1576
C -2.3204 0.1008 -1.8082
C -2.6159 2.1928 -2.9918
C -1.7326 1.7729 -3.9775
C 0.6194 -0.6963 1.3362